# Geometry, calculated (gas phase, Å, at the energy minimum)

33
C10H21ClSi
H -0.40 1.38 2.50
H 0.10 -3.86 -1.24
H 2.33 -2.59 1.28
C -2.49 1.27 0.53
H -1.93 3.29 2.17
H 3.60 -1.83 0.31
C 0.41 0.04 1.05
Cl 2.42 1.00 -0.54
C -1.13 2.01 0.59
H 3.06 -3.47 -0.06
Si 1.45 -1.81 -0.91
H -0.45 -0.64 1.10
H -0.49 -2.96 0.16
H -3.35 2.98 -0.53
H 0.83 2.11 1.47
H -2.67 0.58 -0.29
C 2.73 -2.49 0.27
C -1.89 3.26 1.08
C 0.96 -0.06 -0.37
C -0.10 -2.86 -0.86
H 0.25 0.34 -1.08
H -4.10 2.77 1.06
C 2.11 -1.74 -2.65
C -0.03 1.44 1.47
H -0.76 2.19 -0.42
H 2.36 -2.75 -3.00
H -1.57 4.23 0.71
H 3.01 -1.13 -2.70
H 1.15 -0.34 1.75
C -3.18 2.65 0.50
H 1.37 -1.32 -3.33
H -0.89 -2.42 -1.47
H -2.68 0.75 1.47

Structure: C[Si](C)(C)[C@H](Cl)CCC1CCC1